Reaction energies (computed, gas phase, 298.15 K, machine-learned potential, ±0.7 kcal/mol):

reaction: type; ΔH (kcal/mol)
NCCNC(=O)CCc1ccccc1 + methane, C -> CCNC(=O)CCc1ccccc1 + methylamine, CN: exchange of groups with methane; 7.0
NCCNC(=O)CCc1ccccc1 + chlorine, ClCl -> NCCNC(=O)CC(Cl)c1ccccc1 + hydrogen chloride, Cl: chlorination of a saturated carbon; -28.0
NCCNC(=O)CCc1ccccc1 + nitric acid, O[N+](=O)[O-] -> NCCNC(=O)CCc1ccccc1[N+](=O)[O-] + water, O: nitration of the aromatic ring with nitric acid; -28.0
NCCNC(=O)CCc1ccccc1 + methane, C -> CC(=O)NCCN + ethylbenzene, CCc1ccccc1: exchange of groups with methane; 5.3
NCCNC(=O)CCl + chlorine, ClCl -> NCCNC(=O)C(Cl)Cl + hydrogen chloride, Cl: chlorination of a saturated carbon; -23.7
NCCNC(=O)CCl + methane, C -> ethylamine, CCN + CNC(=O)CCl: exchange of groups with methane; 6.2
NCCNC(=O)CCl + methane, C -> chloroethane, CCCl + NCCNC=O: exchange of groups with methane; 6.9
NCCNC(=O)CCl + water, O -> NCCNC(=O)CO + hydrogen chloride, Cl: exchange of chlorine for hydroxyl; 3.5